Enthalpies of homolysis of O=P(O)(O)OP(=O)(O)OCc1ccc(Cl)cc1 (calculated, isolated molecules, 298.15 K, machine-learned potential, ±0.6 kcal/mol):

bond  radicals formed                            enthalpy of homolysis (kcal/mol)
C-O   [O]P(=O)(O)OP(=O)(O)O + [CH2]c1ccc(Cl)cc1  85.7
C-H   O=P(O)(O)OP(=O)(O)O[CH]c1ccc(Cl)cc1 + [H]  88.2
C-Cl  O=P(O)(O)OP(=O)(O)OCc1cc[c]cc1 + [Cl]      97.3
C-C   [CH2]OP(=O)(O)OP(=O)(O)O + Clc1cc[c]cc1    108.0
C-H   O=P(O)(O)OP(=O)(O)OCc1[c]cc(Cl)cc1 + [H]   114.0
C-H   O=P(O)(O)OP(=O)(O)OCc1c[c]c(Cl)cc1 + [H]   114.9
O-H   [O]P(=O)(O)OP(=O)(O)OCc1ccc(Cl)cc1 + [H]   117.4
O-P   O=[P](O)OP(=O)(O)O + [O]Cc1ccc(Cl)cc1      118.2
O-H   [O]P(=O)(OCc1ccc(Cl)cc1)OP(=O)(O)O + [H]   122.1
O-P   [O]P(=O)(O)O + O=[P](O)OCc1ccc(Cl)cc1      124.5
O-P   O=[P](O)O + [O]P(=O)(O)OCc1ccc(Cl)cc1      125.1
O-P   O=[P](O)OP(=O)(O)OCc1ccc(Cl)cc1 + [OH]     127.2
O-P   O=[P](OCc1ccc(Cl)cc1)OP(=O)(O)O + [OH]     128.2